Isomers, computed (gas phase, 298.15 K, ±0.012 eV)

**C8H15NO2S**

isomer: enthalpy above the lowest of these (eV)
C=CC/C=C/N(C)CS(C)(=O)=O: 0.000
C=CC/C=C\N(C)CS(C)(=O)=O: 0.190

**C5H10O3S**

CS[C@@H](CCO)C(=O)O: 0.099
C[S@@](=O)[C@H](C=O)CCO: 1.608
C[C@@H](C[S@@](C)=O)C(=O)O: 0.452
C[C@@H](CC=O)S(C)(=O)=O: 0.851
CS(=O)(=O)CCCC=O: 0.891
O=C(O)[C@@H](CS)CCO: 0.000
C[S@@](=O)CCCC(=O)O: 0.421
COC(=O)CC[S@@](C)=O: 0.939

**C11H22N2O2**

CN(C)C[C@@H]1C[C@](C)(C(N)=O)CC[C@H]1O: 0.086
CN(C)C[C@@H]1C[C@@](C)(C(N)=O)CC[C@H]1O: 0.000
CN(C)C[C@@H]1C[C@@](C)(C(N)=O)CC[C@@H]1O: 0.111
CN(C)C[C@@H]1C[C@](C)(C(N)=O)CC[C@@H]1O: 0.145

**C12H20N6OS**

O=C(Nc1nnns1)N[C@@]12CCCC[C@@H]1CCNCC2: 0.151
O=C(Nc1nnns1)N[C@@]12CCCC[C@H]1CCNCC2: 0.000